## Computed heats of reaction (gas phase, 298.15 K, ±0.6 kcal/mol)

reaction: heat of reaction (kcal/mol) | Gibbs energy of reaction (kcal/mol)
- C=CCN1CC1N + hydrogen bromide, Br -> NC1CN1CCCBr: -18.5 | -7.5
- O=C(O)C1COCO1 + chlorine, ClCl -> O=C(O)C1OCOC1Cl + hydrogen chloride, Cl: -31.3 | -30.6